Dissociation curves (calculated, gas phase, molecules kept rigid in the shapes that they have in contact, zero with the same shapes far apart, ±0.004 eV):

fluorobenzene, Fc1ccccc1 and benzonitrile, N#Cc1ccccc1, C···C

| distance (Å) | interaction energy (eV) |
| --- | --- |
| 2.98 | -0.095 |
| 3.18 | -0.190 |
| 3.38 | -0.211 |
| 3.58 | -0.199 |
| 3.78 | -0.174 |
| 4.08 | -0.134 |
| 4.38 | -0.099 |
| 4.88 | -0.059 |
| 5.38 | -0.036 |
| 6.38 | -0.016 |
| 7.38 | -0.008 |
| 9.38 | -0.002 |

BCN and furan, c1ccoc1, B···C

| distance (Å) | interaction energy (eV) |
| --- | --- |
| 1.97 | -0.151 |
| 2.17 | -0.414 |
| 2.37 | -0.472 |
| 2.57 | -0.440 |
| 2.77 | -0.376 |
| 3.07 | -0.274 |
| 3.37 | -0.190 |
| 3.87 | -0.099 |
| 4.37 | -0.053 |
| 5.37 | -0.016 |
| 6.37 | -0.005 |
| 8.37 | -0.001 |

C=CC/C=N/O and hydrogen sulfide, S, H···S

| distance (Å) | interaction energy (eV) |
| --- | --- |
| 2.10 | -0.084 |
| 2.30 | -0.187 |
| 2.50 | -0.210 |
| 2.70 | -0.197 |
| 2.90 | -0.171 |
| 3.20 | -0.128 |
| 3.50 | -0.093 |
| 4.00 | -0.053 |
| 4.50 | -0.031 |
| 5.50 | -0.012 |
| 6.50 | -0.005 |
| 8.50 | -0.001 |

NC(=O)CC[SiH3] and uracil, O=c1cc[nH]c(=O)[nH]1, O···H

| distance (Å) | interaction energy (eV) |
| --- | --- |
| 1.35 | -0.273 |
| 1.55 | -0.726 |
| 1.75 | -0.823 |
| 1.95 | -0.772 |
| 2.15 | -0.672 |
| 2.45 | -0.515 |
| 2.75 | -0.386 |
| 3.25 | -0.243 |
| 3.75 | -0.159 |
| 4.75 | -0.079 |
| 5.75 | -0.045 |
| 7.75 | -0.020 |

CC(C)(N)O and ethylene, C=C, H···C

| distance (Å) | interaction energy (eV) |
| --- | --- |
| 2.06 | -0.066 |
| 2.26 | -0.126 |
| 2.46 | -0.139 |
| 2.66 | -0.132 |
| 2.86 | -0.116 |
| 3.16 | -0.089 |
| 3.46 | -0.067 |
| 3.96 | -0.040 |
| 4.46 | -0.025 |
| 5.46 | -0.010 |
| 6.46 | -0.005 |
| 8.46 | -0.002 |

CC(=O)/C=C/O and ethylene, C=C, H···C

| distance (Å) | interaction energy (eV) |
| --- | --- |
| 1.99 | -0.102 |
| 2.19 | -0.176 |
| 2.39 | -0.193 |
| 2.59 | -0.183 |
| 2.79 | -0.163 |
| 3.09 | -0.127 |
| 3.39 | -0.096 |
| 3.89 | -0.059 |
| 4.39 | -0.037 |
| 5.39 | -0.016 |
| 6.39 | -0.008 |
| 8.39 | -0.002 |